Conformers of CC(=O)[C@@H]1CCCOC1, calculated (gas phase, atoms numbered as in the SMILES, hydrogens last, ±0.4 kJ/mol)

{"conformer": "1", "shape": "C1-C2-C4-C5 -154°; C2 on C4 equatorial", "relative_energy_kj_per_mol": 0.00}
{"conformer": "2", "shape": "C1-C2-C4-C5 81°; C2 on C4 equatorial", "relative_energy_kj_per_mol": 5.38}
{"conformer": "3", "shape": "C1-C2-C4-C5 -88°", "relative_energy_kj_per_mol": 20.82}
{"conformer": "4", "shape": "C1-C2-C4-C5 60°", "relative_energy_kj_per_mol": 22.66}
{"conformer": "5", "shape": "C1-C2-C4-C5 -176°", "relative_energy_kj_per_mol": 24.39}